Reaction enthalpies from bond strengths, computed (gas phase, 298.15 K, bond dissociation enthalpies in kJ/mol, machine-learned potential, ±1.9 kJ/mol)

CN(C)c1conn1 + hydrogen, [H][H] -> CNc1conn1 + methane, C: ΔH -71.9 kJ/mol
  broken: N-C in CN(C)c1conn1 291.7, H-H in hydrogen, [H][H] 435.4
  formed: N-H in CNc1conn1 361.0, C-H in methane, C 438.0

CCCCOS(=O)(=O)O + chlorine, ClCl -> chloroethane, CCCl + O=S(=O)(O)OCCCl: ΔH -85.9 kJ/mol
  broken: C-C in CCCCOS(=O)(=O)O 377.9, Cl-Cl in chlorine, ClCl 242.0
  formed: C-Cl in chloroethane, CCCl 354.2, C-Cl in O=S(=O)(O)OCCCl 351.6

CNc1nnsn1 + water, O -> methanol, CO + Nc1nnsn1: ΔH 37.6 kJ/mol
  broken: C-N in CNc1nnsn1 339.6, O-H in water, O 496.4
  formed: C-O in methanol, CO 384.1, N-H in Nc1nnsn1 414.3